**Electron affinities of radicals (computed, gas phase, 298.15 K, ±0.02 eV)**

| radical | anion | electron affinity (eV) |
| --- | --- | --- |
| O=C1CC(Cl)CN1[S] | O=C1CC(Cl)CN1[S-] | 2.340 |
| O=C1[CH]C(F)CN1Br | O=C1[CH-]C(F)CN1Br | 2.651 |
| O=C1[CH]C(F)CN1Cl | O=C1[CH-]C(F)CN1Cl | 2.652 |
| O=C1[CH]C(O)CN1F | O=C1[CH-]C(O)CN1F | 2.601 |
| [O]C1CC(=O)N(F)C1 | O=C1CC([O-])CN1F | 2.846 |